Computed isomers (isolated molecules, 298.15 K):

C14H21N3O3S2 (±0.014 eV)

| isomer | enthalpy above the lowest of these (eV) |
| --- | --- |
| N[C@]1(CSc2ccccn2)CCC[C@H](S(N)(=O)=O)[C@@H]2OC[C@H]21 | 0.186 |
| N[C@]1(CSc2ccccn2)CCC[C@H](S(N)(=O)=O)[C@H]2OC[C@H]21 | 0.111 |
| N[C@]1(CSc2ccccn2)CCC[C@@H](S(N)(=O)=O)[C@H]2OC[C@H]21 | 0.097 |
| N[C@]1(CSc2ccccn2)CCC[C@@H](S(N)(=O)=O)[C@H]2OC[C@@H]21 | 0.000 |

C16H16N4O2 (±0.04 eV)

| isomer | enthalpy above the lowest of these (eV) |
| --- | --- |
| COC(=O)c1ccc2ncccc2c1[C@H](C)c1ncn(C)n1 | 0.042 |
| OCCc1cnc(NCOc2cc3ccccc3cn2)nc1 | 0.000 |

C9H20FN3 (±0.01 eV)

| isomer | enthalpy above the lowest of these (eV) |
| --- | --- |
| CC[C@]1(NN)C[C@](F)(C(C)C)CN1 | 0.045 |
| CC[C@]1(NN)C[C@@](F)(C(C)C)CN1 | 0.000 |

C15H20F2O3S (±0.013 eV)

| isomer | enthalpy above the lowest of these (eV) |
| --- | --- |
| C=CC#C[C@]12CC[C@H](OC)C[C@]1(C(F)F)[C@H](S(C)(=O)=O)C2 | 0.785 |
| C=CC#C[C@]12CC[C@H](OC)C[C@]1(C(F)F)[C@@H](S(C)(=O)=O)C2 | 0.674 |
| C=CC#C[C@]12CC[C@H](OC)C[C@@]1(C(F)F)[C@H](S(C)(=O)=O)C2 | 0.114 |
| C=CC#C[C@]12CC[C@H](OC)C[C@@]1(C(F)F)[C@@H](S(C)(=O)=O)C2 | 0.000 |

C7H8N2O (±0.009 eV)

| isomer | enthalpy above the lowest of these (eV) |
| --- | --- |
| Cc1ccnc(/C=N\O)c1 | 0.036 |
| Cc1ccnc(/C=N/O)c1 | 0.000 |

C16H17N (±0.012 eV)

| isomer | enthalpy above the lowest of these (eV) |
| --- | --- |
| CN(/C=C\c1ccccc1)Cc1ccccc1 | 0.167 |
| CN(/C=C/c1ccccc1)Cc1ccccc1 | 0.000 |

C15H14O (±0.011 eV)

| isomer | enthalpy above the lowest of these (eV) |
| --- | --- |
| OC/C=C\c1cccc(-c2ccccc2)c1 | 0.087 |
| OC/C=C/c1cccc(-c2ccccc2)c1 | 0.000 |

C7H16FNSi (±0.02 eV)

| isomer | enthalpy above the lowest of these (eV) |
| --- | --- |
| CN(/C=C\F)C[Si](C)(C)C | 1.402 |
| C[Si](C)(C)[C@H]1CN[C@@H](F)C1 | 0.000 |